## Conformers of OCO/N=C\c1cnc2nccnc2c1 (calculated, isolated molecules, atoms numbered as in the SMILES, hydrogens last, ±0.4 kJ/mol)

conformer: shape, ΔE (kJ/mol)
1: H16-O1-C2-O3 -70°; O1-C2-O3-N4 71°; C2-O3-N4-C5 -177°; N4-C5-C6-C7 -179°, 0.0
2: H16-O1-C2-O3 -71°; O1-C2-O3-N4 71°; C2-O3-N4-C5 -177°; N4-C5-C6-C7 -1°, 3.0
3: H16-O1-C2-O3 66°; O1-C2-O3-N4 77°; C2-O3-N4-C5 -175°; N4-C5-C6-C7 177°, 5.9
4: H16-O1-C2-O3 67°; O1-C2-O3-N4 77°; C2-O3-N4-C5 -171°; N4-C5-C6-C7 -11°, 8.4